Proton affinities (calculated, gas phase, 298.15 K, machine-learned potential, ±0.6 kcal/mol):

**CC(C)C1(F)NCCC1S(N)(=O)=O**

| ion formed | atom | proton affinity (kcal/mol) |
| --- | --- | --- |
| CC(C)C1(F)[NH2+]CCC1S(N)(=O)=O | N | 222.0 |

**N#Cc1ccc(-c2ccc(N)o2)cc1**

| ion formed | atom | proton affinity (kcal/mol) |
| --- | --- | --- |
| [NH+]#Cc1ccc(-c2ccc(N)o2)cc1 | N | 205.9 |
| N#Cc1ccc(-c2ccc([NH3+])o2)cc1 | N | 198.5 |

**CP(C)C(=CCF)C1CC1**

| ion formed | atom | proton affinity (kcal/mol) |
| --- | --- | --- |
| C[PH+](C)C(=CCF)C1CC1 | P | 233.6 |

**CC(=O)NC1CCC(B(O)O)NC1**

| ion formed | atom | proton affinity (kcal/mol) |
| --- | --- | --- |
| CC(=[OH+])NC1CCC(B(O)O)NC1 | O | 218.2 |

**CS(=O)(=O)C1CCC(=O)C(c2ccccc2)C1**

| ion formed | atom | proton affinity (kcal/mol) |
| --- | --- | --- |
| CS(=O)(=O)C1CCC(=[OH+])C(c2ccccc2)C1 | O | 207.0 |
| CS(=O)(=[OH+])C1CCC(=O)C(c2ccccc2)C1 | O | 195.8 |

**CC(=O)NCC(=O)OC(=O)Cc1ccncc1**

| ion formed | atom | proton affinity (kcal/mol) |
| --- | --- | --- |
| CC(=O)NCC(=O)OC(=O)Cc1cc[nH+]cc1 | N | 231.5 |
| CC(=[OH+])NCC(=O)OC(=O)Cc1ccncc1 | O | 215.0 |
| CC(=O)NCC(=O)OC(=[OH+])Cc1ccncc1 | O | 202.1 |

**C=C(OCS(N)(=O)=O)c1ncn[nH]1**

| ion formed | atom | proton affinity (kcal/mol) |
| --- | --- | --- |
| C=C(OCS(N)(=O)=O)c1[nH]nc[nH+]1 | N | 223.9 |
| C=C(OCS(N)(=O)=O)c1nc[nH+][nH]1 | N | 217.3 |

**NCC=CC=C=O**

| ion formed | atom | proton affinity (kcal/mol) |
| --- | --- | --- |
| [NH3+]CC=CC=C=O | N | 220.5 |
| NCC=CC=C=[OH+] | O | 166.8 |

**C#CCOC(=O)C(O)Br**

| ion formed | atom | proton affinity (kcal/mol) |
| --- | --- | --- |
| C#CCOC(=[OH+])C(O)Br | O | 192.2 |
| C#CC[OH+]C(=O)C(O)Br | O | 173.7 |

**C=C(COC=CP(C)C)[N+](=O)[O-]**

| ion formed | atom | proton affinity (kcal/mol) |
| --- | --- | --- |
| C=C(COC=C[PH+](C)C)[N+](=O)[O-] | P | 231.7 |
| C=C(C[OH+]C=CP(C)C)[N+](=O)[O-] | O | 191.5 |